Computed proton affinities of NCc1nccc(Br)n1 (gas phase, 298.15 K, ±2 kJ/mol)

ion formed: atom, proton affinity (kJ/mol)
- NCc1nc(Br)cc[nH+]1: N, 936
- [NH3+]Cc1nccc(Br)n1: N, 928
- NCc1nccc(Br)[nH+]1: N, 926